## Computed reaction enthalpies from bond strengths (gas phase, 298.15 K, bond dissociation enthalpies in kcal/mol, ±0.5 kcal/mol)

CC(Cl)CCc1ccc(C(F)(F)F)cc1 + Br (hydrogen bromide) → FC(F)(F)c1ccc(CCBr)cc1 + CCCl (chloroethane)
Broken: C-C in CC(Cl)CCc1ccc(C(F)(F)F)cc1 89.6, Br-H in Br (hydrogen bromide) 87.2
Formed: C-Br in FC(F)(F)c1ccc(CCBr)cc1 71.3, C-H in CCCl (chloroethane) 97.4
ΔH = 176.8 - 168.7 = 8.1 kcal/mol

CCC(C)C1CC1 + CCl (chloromethane) → CCC(CC)C1CC1 + Cl (hydrogen chloride)
Broken: C-H in CCC(C)C1CC1 101.6, C-Cl in CCl (chloromethane) 83.6
Formed: C-C in CCC(CC)C1CC1 88.7, H-Cl in Cl (hydrogen chloride) 103.0
ΔH = 185.2 - 191.7 = -6.5 kcal/mol

O=CC(=O)C(=O)O + CCl (chloromethane) → CO (methanol) + O=CC(=O)C(=O)Cl
Broken: O-C in O=CC(=O)C(=O)O 97.2, C-Cl in CCl (chloromethane) 83.6
Formed: O-C in CO (methanol) 91.8, C-Cl in O=CC(=O)C(=O)Cl 71.2
ΔH = 180.8 - 163.0 = 17.8 kcal/mol